**Computed bond lengths and angles (gas phase, atoms numbered as in the SMILES, hydrogens last)**

CN[C@@]12CCC[C@@]1([C@H](O)OCc1c[nH]cn1)O[C@H](F)N2:

bond: length (Å)
C1-N2: 1.458
N2-C3: 1.468
C3-C4: 1.515
C4-C5: 1.566
C5-C6: 1.570
C6-C7: 1.521
C7-C8: 1.553
C8-O9: 1.390
C8-O10: 1.413
O10-C11: 1.417
C11-C12: 1.492
C12:C13: 1.366
C13:N14: 1.375
N14:C15: 1.354
C15:N16: 1.311
C7-O17: 1.437
O17-C18: 1.418
C18-F19: 1.371
C18-N20: 1.455
C7-C3: 1.528
N16:C12: 1.381
N20-C3: 1.468
C1-H21: 1.093
C1-H22: 1.088
C1-H23: 1.089
N2-H24: 1.011
C4-H25: 1.088
C4-H26: 1.087
C5-H27: 1.085
C5-H28: 1.087
C6-H29: 1.086
C6-H30: 1.085
C8-H31: 1.098
O9-H32: 0.973
C11-H33: 1.093
C11-H34: 1.089
C13-H35: 1.074
N14-H36: 1.003
C15-H37: 1.076
C18-H38: 1.088
N20-H39: 1.014

angle: value (degrees)
C1-N2-C3: 113.4
N2-C3-C4: 106.6
N2-C3-C7: 108.7
N2-C3-N20: 108.6
C4-C3-C7: 101.0
C4-C3-N20: 128.0
C7-C3-N20: 102.4
C3-C4-C5: 99.5
C4-C5-C6: 107.9
C5-C6-C7: 100.5
C6-C7-C8: 108.4
C6-C7-O17: 122.6
C6-C7-C3: 101.6
C8-C7-O17: 105.5

CN[C@@]12CCC[C@]1([C@@H](O)OCc1c[nH]cn1)O[C@@H](F)N2:

bond: length (Å)
C1-N2: 1.460
N2-C3: 1.452
C3-C4: 1.530
C4-C5: 1.528
C5-C6: 1.527
C6-C7: 1.530
C7-C8: 1.536
C8-O9: 1.389
C8-O10: 1.407
O10-C11: 1.419
C11-C12: 1.487
C12:C13: 1.365
C13:N14: 1.377
N14:C15: 1.357
C15:N16: 1.311
C7-O17: 1.436
O17-C18: 1.385
C18-F19: 1.380
C18-N20: 1.421
C7-C3: 1.569
N16:C12: 1.376
N20-C3: 1.473
C1-H21: 1.087
C1-H22: 1.089
C1-H23: 1.093
N2-H24: 1.015
C4-H25: 1.091
C4-H26: 1.091
C5-H27: 1.092
C5-H28: 1.088
C6-H29: 1.090
C6-H30: 1.088
C8-H31: 1.094
O9-H32: 0.974
C11-H33: 1.090
C11-H34: 1.095
C13-H35: 1.073
N14-H36: 1.002
C15-H37: 1.076
C18-H38: 1.087
N20-H39: 1.010

angle: value (degrees)
C1-N2-C3: 113.3
N2-C3-C4: 112.6
N2-C3-C7: 112.3
N2-C3-N20: 112.9
C4-C3-C7: 104.9
C4-C3-N20: 110.1
C7-C3-N20: 103.3
C3-C4-C5: 103.9
C4-C5-C6: 102.5
C5-C6-C7: 104.9
C6-C7-C8: 111.6
C6-C7-O17: 109.0
C6-C7-C3: 105.7
C8-C7-O17: 109.4

CN[C@@]12CCC[C@@]1(N)CCN2:

bond: length (Å)
C1-N2: 1.456
N2-C3: 1.483
C3-C4: 1.524
C4-C5: 1.562
C5-C6: 1.562
C6-C7: 1.520
C7-N8: 1.470
C7-C9: 1.528
C9-C10: 1.557
C10-N11: 1.490
C7-C3: 1.534
N11-C3: 1.445
C1-H12: 1.098
C1-H13: 1.088
C1-H14: 1.090
N2-H15: 1.012
C4-H16: 1.090
C4-H17: 1.085
C5-H18: 1.090
C5-H19: 1.087
C6-H20: 1.089
C6-H21: 1.090
N8-H22: 1.013
N8-H23: 1.012
C9-H24: 1.089
C9-H25: 1.087
C10-H26: 1.090
C10-H27: 1.091
N11-H28: 1.010

angle: value (degrees)
C1-N2-C3: 113.3
N2-C3-C4: 110.7
N2-C3-C7: 108.8
N2-C3-N11: 110.4
C4-C3-C7: 102.4
C4-C3-N11: 122.9
C7-C3-N11: 100.0
C3-C4-C5: 101.8
C4-C5-C6: 107.5
C5-C6-C7: 102.1
C6-C7-N8: 106.0
C6-C7-C9: 126.3
C6-C7-C3: 101.9
N8-C7-C9: 112.1